# Calculated conformers (isolated molecules, atoms numbered as in the SMILES, hydrogens last, ±0.1 kcal/mol)

## CCc1cccc2cc(OC(C)=O)[nH]c12

| conformer | shape | energy above the lowest (kcal/mol) |
| --- | --- | --- |
| 1 | C1-C2-C3-C4 -103°; C8-C9-O10-C11 168°; C9-O10-C11-C12 -178°; hydrogen bond N14-H···O13 2.04 Å | 0.00 |
| 2 | C1-C2-C3-C4 101°; C8-C9-O10-C11 -180°; C9-O10-C11-C12 -179°; hydrogen bond N14-H···O13 2.03 Å | 0.01 |
| 3 | C1-C2-C3-C4 0°; C8-C9-O10-C11 175°; C9-O10-C11-C12 -180°; hydrogen bond N14-H···O13 2.03 Å | 0.44 |
| 4 | C1-C2-C3-C4 -102°; C8-C9-O10-C11 1°; C9-O10-C11-C12 180° | 1.46 |
| 5 | C1-C2-C3-C4 0°; C8-C9-O10-C11 4°; C9-O10-C11-C12 180° | 1.85 |

## C#CC[SiH2]c1ccco1

| conformer | shape | energy above the lowest (kcal/mol) |
| --- | --- | --- |
| 1 | C2-C3-Si4-C5 180°; C3-Si4-C5-C6 116° | 0.00 |
| 2 | C2-C3-Si4-C5 -60°; C3-Si4-C5-C6 114° | 0.10 |

## C[S@@](=O)[C@H]1CC(=O)NC1=O

| conformer | shape | energy above the lowest (kcal/mol) |
| --- | --- | --- |
| 1 | C1-S2-C4-C5 -177° | 0.00 |
| 2 | C1-S2-C4-C5 -69° | 0.53 |
| 3 | C1-S2-C4-C5 77° | 4.78 |